# Conformers of C[P@@](C[C@H](O)[C@H]1CCCc2ccccc21)c1conc1C(=O)O (calculated, gas phase, atoms numbered as in the SMILES, hydrogens last, ±0.4 kJ/mol)

conformer: shape, ΔE (kJ/mol)
1: C1-P2-C3-C4 -166°; P2-C3-C4-O5 -10°; C3-C4-O5-H30 53°; C3-C4-C6-C7 -69°; C1-P2-C16-C17 129°; hydrogen bond O23-H···N19 2.05 Å, 0.00
2: C1-P2-C3-C4 76°; P2-C3-C4-O5 -66°; C3-C4-O5-H30 -179°; C3-C4-C6-C7 51°; C1-P2-C16-C17 8°, 2.57
3: C1-P2-C3-C4 172°; P2-C3-C4-O5 -81°; C3-C4-O5-H30 -176°; C3-C4-C6-C7 52°; C1-P2-C16-C17 4°, 4.65
4: C1-P2-C3-C4 -164°; P2-C3-C4-O5 -63°; C3-C4-O5-H30 166°; C3-C4-C6-C7 -80°; C1-P2-C16-C17 -113°; hydrogen bond O23-H···N19 2.10 Å, 4.84
5: C1-P2-C3-C4 -171°; P2-C3-C4-O5 -58°; C3-C4-O5-H30 -58°; C3-C4-C6-C7 175°; C1-P2-C16-C17 132°, 12.37